Conformers of CN[C@@H](Oc1c(S(N)(=O)=O)ccc2c1nnn2P(C)C)N(C)C (calculated, isolated molecules, atoms numbered as in the SMILES, hydrogens last, machine-learned potential, ±0.4 kJ/mol)

| conformer | shape | energy above the lowest (kJ/mol) |
| --- | --- | --- |
| 1 | C1-N2-C3-O4 64°; N2-C3-O4-C5 -176°; C3-O4-C5-C6 93°; C5-C6-S7-N8 54°; C6-S7-N8-H29 -55° | 0.00 |
| 2 | C1-N2-C3-O4 147°; N2-C3-O4-C5 -48°; C3-O4-C5-C6 125°; C5-C6-S7-N8 54°; C6-S7-N8-H29 68° | 4.70 |
| 3 | C1-N2-C3-O4 83°; N2-C3-O4-C5 -62°; C3-O4-C5-C6 130°; C5-C6-S7-N8 58°; C6-S7-N8-H29 -55° | 6.91 |
| 4 | C1-N2-C3-O4 -50°; N2-C3-O4-C5 -72°; C3-O4-C5-C6 178°; C5-C6-S7-N8 179°; C6-S7-N8-H29 118°; hydrogen bond N2-H···N15 2.24 Å | 10.20 |
| 5 | C1-N2-C3-O4 177°; N2-C3-O4-C5 -43°; C3-O4-C5-C6 -107°; C5-C6-S7-N8 59°; C6-S7-N8-H29 112°; hydrogen bond N2-H···N15 2.24 Å | 16.07 |